**Computed isomers (isolated molecules, 298.15 K)**

C13H13NO2 (±0.3 kcal/mol)

{"isomer": "N#CCCOC(=O)/C=C\\Cc1ccccc1", "relative_enthalpy_kcal_per_mol": 1.9}
{"isomer": "N#CCCOC(=O)/C=C/Cc1ccccc1", "relative_enthalpy_kcal_per_mol": 0.0}

C9H5F3N2O (±0.7 kcal/mol)

{"isomer": "FC(F)(F)Oc1ccc2cnncc2c1", "relative_enthalpy_kcal_per_mol": 29.5}
{"isomer": "O=Cc1nc2ccc(C(F)(F)F)cc2[nH]1", "relative_enthalpy_kcal_per_mol": 0.0}